Relaxed molecules: calculated positions (Å); atoms in the order of the SMILES, hydrogens last

O=C(CCC(=O)[C@H]1CO1)c1ccc(Cl)cc1

atom x y z
O1 -1.14 0.13 0.51
C2 -0.03 -0.27 0.22
C3 1.19 0.58 0.45
C4 0.81 1.94 1.02
C5 0.08 2.77 -0.01
O6 0.28 2.66 -1.20
C7 -0.92 3.77 0.48
C8 -2.00 3.33 1.37
O9 -0.90 4.08 1.88
C10 0.15 -1.63 -0.37
C11 1.39 -2.12 -0.76
C12 1.52 -3.39 -1.31
C13 0.38 -4.17 -1.46
Cl14 0.53 -5.75 -2.15
C15 -0.87 -3.70 -1.09
C16 -0.99 -2.43 -0.54
H17 1.72 0.71 -0.50
H18 1.87 0.05 1.13
H19 0.21 1.84 1.92
H20 1.70 2.50 1.30
H21 -1.09 4.61 -0.19
H22 -2.03 2.29 1.67
H23 -2.94 3.86 1.34
H24 2.28 -1.51 -0.64
H25 2.48 -3.78 -1.61
H26 -1.74 -4.33 -1.22
H27 -1.95 -2.04 -0.25

Double bonds: O1=C2, C5=O6
Aromatic bonds: C10:C11, C10:C16, C11:C12, C12:C13, C13:C15, C15:C16

Angles: O1–C2–C3 121°, O1–C2–C10 120°, C3–C2–C10 118°, C2–C3–C4 111°, C3–C4–C5 111°, C4–C5–O6 123°, C4–C5–C7 118°, O6–C5–C7 120°, C5–C7–C8 119°, C5–C7–O9 117°, C8–C7–O9 59°, C7–C8–O9 59°, C7–O9–C8 62°, C2–C10–C11 123°, C2–C10–C16 118°, C11–C10–C16 119°, C10–C11–C12 121°, C11–C12–C13 119°, C12–C13–Cl14 119°, C12–C13–C15 121°, Cl14–C13–C15 120°, C13–C15–C16 120°, C10–C16–C15 120°

COc1ccc(/C=C/OCCC(=O)O)cc1

atom x y z
C1 2.67 -5.29 -0.92
O2 1.54 -4.67 -1.49
C3 1.20 -3.44 -1.00
C4 0.09 -2.84 -1.59
C5 -0.34 -1.60 -1.17
C6 0.33 -0.91 -0.14
C7 -0.10 0.40 0.35
C8 -1.35 0.87 0.21
O9 -1.82 2.07 0.62
C10 -0.89 2.95 1.22
C11 -1.62 4.24 1.50
C12 -1.96 4.96 0.22
O13 -1.29 4.96 -0.78
O14 -3.10 5.67 0.33
C15 1.45 -1.52 0.42
C16 1.90 -2.77 0.00
H17 2.78 -6.24 -1.42
H18 2.54 -5.46 0.15
H19 3.57 -4.69 -1.08
H20 -0.42 -3.37 -2.38
H21 -1.18 -1.14 -1.66
H22 0.65 0.99 0.87
H23 -2.13 0.30 -0.26
H24 -0.51 2.52 2.15
H25 -0.05 3.13 0.54
H26 -2.53 4.06 2.07
H27 -0.99 4.91 2.09
H28 -3.22 6.12 -0.52
H29 1.99 -1.01 1.20
H30 2.77 -3.21 0.46

Double bonds: C7=C8, C12=O13
Aromatic bonds: C3:C4, C3:C16, C4:C5, C5:C6, C6:C15, C15:C16

Angles: C1–O2–C3 117°, O2–C3–C4 116°, O2–C3–C16 124°, C4–C3–C16 120°, C3–C4–C5 120°, C4–C5–C6 121°, C5–C6–C7 123°, C5–C6–C15 117°, C7–C6–C15 120°, C6–C7–C8 124°, C7–C8–O9 127°, C8–O9–C10 117°, O9–C10–C11 107°, C10–C11–C12 111°, C11–C12–O13 125°, C11–C12–O14 112°, O13–C12–O14 123°, C6–C15–C16 122°, C3–C16–C15 119°

C7=C8 E: C6 and O9 on opposite sides

FC(F)c1ccc(-c2ccncc2)cc1

atom x y z
F1 -3.81 -2.84 -0.72
C2 -3.58 -1.63 -1.31
F3 -4.63 -0.83 -1.00
C4 -2.30 -1.04 -0.82
C5 -2.18 0.33 -0.62
C6 -0.98 0.87 -0.19
C7 0.13 0.06 0.03
C8 1.41 0.64 0.49
C9 2.64 0.16 0.03
C10 3.81 0.74 0.49
N11 3.85 1.75 1.36
C12 2.67 2.20 1.80
C13 1.45 1.69 1.40
C14 0.01 -1.32 -0.18
C15 -1.20 -1.86 -0.60
H16 -3.60 -1.79 -2.39
H17 -3.04 0.97 -0.79
H18 -0.89 1.94 -0.05
H19 2.68 -0.64 -0.70
H20 4.77 0.39 0.13
H21 2.71 3.02 2.51
H22 0.53 2.09 1.82
H23 0.85 -1.97 0.02
H24 -1.29 -2.93 -0.74

Aromatic bonds: C4:C5, C4:C15, C5:C6, C6:C7, C7:C14, C8:C9, C8:C13, C9:C10, C10:N11, N11:C12, C12:C13, C14:C15

Angles: F1–C2–F3 107°, F1–C2–C4 111°, F3–C2–C4 111°, C2–C4–C5 121°, C2–C4–C15 120°, C5–C4–C15 119°, C4–C5–C6 120°, C5–C6–C7 121°, C6–C7–C8 121°, C6–C7–C14 119°, C8–C7–C14 120°, C7–C8–C9 122°, C7–C8–C13 122°, C9–C8–C13 117°, C8–C9–C10 119°, C9–C10–N11 124°, C10–N11–C12 116°, N11–C12–C13 124°, C8–C13–C12 120°, C7–C14–C15 120°, C4–C15–C14 121°

O=C(COc1ccccc1)[C@H](O)C(F)(F)F

atom x y z
O1 1.34 0.44 2.53
C2 1.32 0.39 1.32
C3 0.93 1.59 0.48
O4 0.35 1.25 -0.75
C5 -0.91 0.70 -0.71
C6 -1.45 0.37 -1.95
C7 -2.71 -0.20 -2.02
C8 -3.44 -0.44 -0.86
C9 -2.90 -0.10 0.37
C10 -1.63 0.47 0.46
C11 1.72 -0.92 0.64
O12 1.76 -1.95 1.57
C13 3.10 -0.77 -0.01
F14 3.09 0.17 -0.96
F15 4.02 -0.41 0.89
F16 3.49 -1.91 -0.57
H17 0.29 2.24 1.08
H18 1.85 2.14 0.24
H19 -0.86 0.56 -2.84
H20 -3.12 -0.46 -2.99
H21 -4.42 -0.89 -0.92
H22 -3.45 -0.28 1.28
H23 -1.24 0.73 1.43
H24 1.02 -1.16 -0.16
H25 1.83 -1.53 2.44

Double bond: O1=C2
Aromatic bonds: C5:C6, C5:C10, C6:C7, C7:C8, C8:C9, C9:C10

Angles: O1–C2–C3 122°, O1–C2–C11 118°, C3–C2–C11 120°, C2–C3–O4 114°, C3–O4–C5 117°, O4–C5–C6 115°, O4–C5–C10 124°, C6–C5–C10 121°, C5–C6–C7 120°, C6–C7–C8 120°, C7–C8–C9 120°, C8–C9–C10 121°, C5–C10–C9 119°, C2–C11–O12 110°, C2–C11–C13 110°, O12–C11–C13 109°, C11–C13–F14 111°, C11–C13–F15 111°, C11–C13–F16 111°, F14–C13–F15 107°, F14–C13–F16 108°, F15–C13–F16 108°

C11 [C@H]: H24, O12, C13 anticlockwise seen from C2

CC(C)(C)c1ccc(-c2ccc(Cl)cc2)[nH]1

atom x y z
C1 -3.14 0.50 -0.62
C2 -2.19 1.51 0.04
C3 -2.94 2.25 1.14
C4 -1.72 2.52 -1.02
C5 -1.01 0.79 0.63
C6 -0.59 0.64 1.93
C7 0.57 -0.17 1.93
C8 0.84 -0.50 0.62
C9 1.91 -1.30 0.03
C10 2.34 -1.10 -1.29
C11 3.35 -1.88 -1.84
C12 3.96 -2.85 -1.06
Cl13 5.23 -3.81 -1.74
C14 3.57 -3.06 0.26
C15 2.55 -2.29 0.79
N16 -0.12 0.10 -0.16
H17 -2.65 -0.05 -1.42
H18 -3.50 -0.22 0.11
H19 -4.00 1.01 -1.05
H20 -3.80 2.78 0.71
H21 -2.30 2.99 1.62
H22 -3.31 1.57 1.90
H23 -1.19 2.02 -1.84
H24 -2.57 3.04 -1.45
H25 -1.04 3.25 -0.57
H26 -1.06 1.08 2.80
H27 1.17 -0.45 2.78
H28 1.89 -0.32 -1.89
H29 3.67 -1.72 -2.86
H30 4.06 -3.82 0.85
H31 2.22 -2.47 1.81
H32 -0.23 -0.05 -1.14

Aromatic bonds: C5:C6, C5:N16, C6:C7, C7:C8, C8:N16, C9:C10, C9:C15, C10:C11, C11:C12, C12:C14, C14:C15

Angles: C1–C2–C3 109°, C1–C2–C4 109°, C1–C2–C5 110°, C3–C2–C4 109°, C3–C2–C5 110°, C4–C2–C5 110°, C2–C5–C6 132°, C2–C5–N16 122°, C6–C5–N16 107°, C5–C6–C7 108°, C6–C7–C8 107°, C7–C8–C9 131°, C7–C8–N16 107°, C9–C8–N16 121°, C8–C9–C10 122°, C8–C9–C15 120°, C10–C9–C15 118°, C9–C10–C11 121°, C10–C11–C12 119°, C11–C12–Cl13 119°, C11–C12–C14 121°, Cl13–C12–C14 120°, C12–C14–C15 119°, C9–C15–C14 121°, C5–N16–C8 110°

C#CC/C=C/O[N+](=O)[O-]

atom x y z
C1 0.29 2.10 -1.97
C2 0.69 0.99 -1.73
C3 1.18 -0.35 -1.41
C4 0.68 -0.89 -0.10
C5 -0.09 -0.21 0.73
O6 -0.36 -0.77 1.97
N7 -1.69 -0.53 2.42
O8 -2.43 0.06 1.67
O9 -1.89 -0.98 3.51
H10 -0.07 3.07 -2.19
H11 0.89 -1.03 -2.21
H12 2.27 -0.34 -1.41
H13 0.99 -1.89 0.17
H14 -0.46 0.79 0.56

Double bonds: C4=C5, N7=O8
Triple bond: C1#C2

Angles: C1–C2–C3 179°, C2–C3–C4 114°, C3–C4–C5 124°, C4–C5–O6 118°, C5–O6–N7 113°, O6–N7–O8 117°, O6–N7–O9 112°, O8–N7–O9 130°

C4=C5 E: C3 and O6 on opposite sides

NC[C@H]1O[C@H]1OC(F)(F)F

atom x y z
N1 1.44 1.32 1.47
C2 1.39 1.05 0.04
C3 -0.02 1.26 -0.43
O4 -0.42 0.57 -1.64
C5 -0.98 0.17 -0.42
O6 -0.52 -1.05 0.11
C7 -1.22 -2.14 -0.28
F8 -2.50 -2.07 0.10
F9 -1.22 -2.30 -1.60
F10 -0.67 -3.19 0.29
H11 1.05 0.54 1.98
H12 2.39 1.43 1.78
H13 2.03 1.78 -0.47
H14 1.72 0.05 -0.26
H15 -0.41 2.27 -0.35
H16 -2.05 0.31 -0.31

Angles: N1–C2–C3 108°, C2–C3–O4 117°, C2–C3–C5 121°, O4–C3–C5 58°, C3–O4–C5 61°, C3–C5–O4 61°, C3–C5–O6 116°, O4–C5–O6 116°, C5–O6–C7 115°, O6–C7–F8 112°, O6–C7–F9 113°, O6–C7–F10 108°, F8–C7–F9 107°, F8–C7–F10 109°, F9–C7–F10 110°

CP(C)[C@H]1C[C@H]1c1ccc(C#N)cc1

atom x y z
C1 -0.08 2.12 -1.32
P2 0.96 0.64 -1.64
C3 1.29 0.89 -3.43
C4 -0.35 -0.61 -1.79
C5 -0.04 -2.05 -1.47
C6 -0.93 -1.27 -0.55
C7 -0.55 -0.86 0.82
C8 -1.54 -0.31 1.64
C9 -1.25 0.13 2.92
C10 0.05 0.03 3.41
C11 0.37 0.49 4.73
N12 0.62 0.86 5.80
C13 1.05 -0.53 2.61
C14 0.75 -0.96 1.33
H15 0.53 3.02 -1.38
H16 -0.91 2.20 -2.03
H17 -0.48 2.05 -0.31
H18 1.97 1.73 -3.56
H19 0.37 1.10 -3.99
H20 1.76 0.00 -3.85
H21 -1.07 -0.44 -2.59
H22 -0.50 -2.82 -2.08
H23 0.96 -2.27 -1.14
H24 -1.99 -1.50 -0.64
H25 -2.55 -0.22 1.27
H26 -2.02 0.56 3.55
H27 2.06 -0.61 2.99
H28 1.53 -1.39 0.72

Triple bond: C11#N12
Aromatic bonds: C7:C8, C7:C14, C8:C9, C9:C10, C10:C13, C13:C14

Angles: C1–P2–C3 99°, C1–P2–C4 99°, C3–P2–C4 98°, P2–C4–C5 119°, P2–C4–C6 120°, C5–C4–C6 59°, C4–C5–C6 61°, C4–C6–C5 60°, C4–C6–C7 122°, C5–C6–C7 124°, C6–C7–C8 118°, C6–C7–C14 124°, C8–C7–C14 118°, C7–C8–C9 121°, C8–C9–C10 120°, C9–C10–C11 121°, C9–C10–C13 120°, C11–C10–C13 120°, C10–C11–N12 180°, C10–C13–C14 120°, C7–C14–C13 121°